## Proton affinities (computed, gas phase, 298.15 K, ±2 kJ/mol)

### CC(=O)c1cnc(C2CC2)nc1

| ion formed | atom | proton affinity (kJ/mol) |
| --- | --- | --- |
| CC(=O)c1cnc(C2CC2)[nH+]c1 | N | 904.7 |
| CC(=[OH+])c1cnc(C2CC2)nc1 | O | 844.9 |

### OCCC1CCC=C1S

| ion formed | atom | proton affinity (kJ/mol) |
| --- | --- | --- |
| [OH2+]CCC1CCC=C1S | O | 848.4 |
| OCCC1CCC=C1[SH2+] | S | 802.2 |

### O=[N+]([O-])c1coc(C(F)(F)F)n1

| ion formed | atom | proton affinity (kJ/mol) |
| --- | --- | --- |
| O=[N+]([O-])c1coc(C(F)(F)F)[nH+]1 | N | 774.0 |

### CC(C)c1nccc(C(C)(C)C)n1

| ion formed | atom | proton affinity (kJ/mol) |
| --- | --- | --- |
| CC(C)c1nccc(C(C)(C)C)[nH+]1 | N | 949.3 |
| CC(C)c1nc(C(C)(C)C)cc[nH+]1 | N | 947.2 |

### COc1nnon1

| ion formed | atom | proton affinity (kJ/mol) |
| --- | --- | --- |
| COc1nno[nH+]1 | N | 762.4 |
| COc1non[nH+]1 | N | 761.7 |
| COc1n[nH+]on1 | N | 719.3 |
| C[OH+]c1nnon1 | O | 645.9 |